# Computed effects of one substituent (isolated molecules, 298.15 K, from a machine-learned potential, ±0.5 kcal/mol)

## Bond dissociation enthalpy

| substituent | molecule | product | bond dissociation enthalpy (kcal/mol) |
| --- | --- | --- | --- |
| trifluoromethyl | CC(=O)OCNS(=O)(=O)CC(F)(F)F | CC(=O)OC[N]S(=O)(=O)CC(F)(F)F + [H] | 105.6 |
| bromo | CC(=O)OCNS(=O)(=O)CBr | CC(=O)OC[N]S(=O)(=O)CBr + [H] | 106.5 |
| chloro | CC(=O)OCNS(=O)(=O)CCl | CC(=O)OC[N]S(=O)(=O)CCl + [H] | 106.9 |
| ethynyl | C#CCS(=O)(=O)NCOC(C)=O | C#CCS(=O)(=O)[N]COC(C)=O + [H] | 108.6 |
| carboxy | CC(=O)OCNS(=O)(=O)CC(=O)O | CC(=O)OC[N]S(=O)(=O)CC(=O)O + [H] | 110.0 |

## Deprotonation enthalpy

| substituent | molecule | product | deprotonation enthalpy (kcal/mol) |
| --- | --- | --- | --- |
| carbamoyl | NC(=O)c1c[nH]c(N)n1 | NC(=O)c1c[n-]c(N)n1 | 338.0 |
| phenyl | Nc1nc(-c2ccccc2)c[nH]1 | Nc1nc(-c2ccccc2)c[n-]1 | 341.7 |
| fluoro | Nc1nc(F)c[nH]1 | Nc1nc(F)c[n-]1 | 344.5 |
| methoxy | COc1c[nH]c(N)n1 | COc1c[n-]c(N)n1 | 349.7 |
| amino | Nc1c[nH]c(N)n1 | Nc1c[n-]c(N)n1 | 351.4 |

| substituent | molecule | product | deprotonation enthalpy (kcal/mol) |
| --- | --- | --- | --- |
| trifluoromethyl | NC(C(=O)NCCl)C(F)(F)F | [NH-]C(C(=O)NCCl)C(F)(F)F | 360.3 |
| acetamido | CC(=O)NC(N)C(=O)NCCl | CC(=O)NC([NH-])C(=O)NCCl | 364.5 |
| hydroxy | NC(O)C(=O)NCCl | [NH-]C(O)C(=O)NCCl | 369.9 |
| vinyl | C=CC(N)C(=O)NCCl | C=CC([NH-])C(=O)NCCl | 370.0 |
| dimethylamino | CN(C)C(N)C(=O)NCCl | CN(C)C([NH-])C(=O)NCCl | 371.3 |